## Bonds broken and formed, computed (gas phase, 298.15 K, bond dissociation enthalpies in kcal/mol, ±0.6 kcal/mol)

O=C(O)c1cocc1[N+](=O)[O-] + CCl → Cc1cocc1[N+](=O)[O-] + O=C(O)Cl; broken C-C in O=C(O)c1cocc1[N+](=O)[O-] 111.7, C-Cl in CCl 83.6; formed C-C in Cc1cocc1[N+](=O)[O-] 114.0, C-Cl in O=C(O)Cl 84.1; ΔH 195.3 - 198.1 = -2.8 kcal/mol